## Electron affinities of radicals, calculated (gas phase, 298.15 K, ±0.7 kcal/mol)

radical: anion; electron affinity (kcal/mol)
- C(#CC1SCCc2ccccc21)C[N]c1ncc[nH]1: C(#CC1SCCc2ccccc21)C[N-]c1ncc[nH]1; 43.4
- C(#CC1SCCc2ccccc21)CNC1=NC=C[N]1: C(#CC1SCCc2ccccc21)CNc1ncc[n-]1; 53.3